Calculated conformers (gas phase, atoms numbered as in the SMILES, hydrogens last, machine-learned potential, ±0.004 eV):

O=C(/C=C/Cc1ccccc1)CF

conformer: shape, relative energy (eV)
- 1: O1-C2-C3-C4 0°; C3-C4-C5-C6 0°; C4-C5-C6-C7 -89°; O1-C2-C12-F13 -180°, 0.000
- 2: O1-C2-C3-C4 2°; C3-C4-C5-C6 -119°; C4-C5-C6-C7 65°; O1-C2-C12-F13 -176°, 0.018
- 3: O1-C2-C3-C4 -1°; C3-C4-C5-C6 -121°; C4-C5-C6-C7 60°; O1-C2-C12-F13 177°, 0.019
- 4: O1-C2-C3-C4 -4°; C3-C4-C5-C6 117°; C4-C5-C6-C7 -86°; O1-C2-C12-F13 178°, 0.022
- 5: O1-C2-C3-C4 -1°; C3-C4-C5-C6 0°; C4-C5-C6-C7 91°; O1-C2-C12-F13 0°, 0.054

O=C(/C=C\Cc1ccccc1)CF

- 1: O1-C2-C3-C4 -15°; C3-C4-C5-C6 105°; C4-C5-C6-C7 88°; O1-C2-C12-F13 179°, 0.000
- 2: O1-C2-C3-C4 -14°; C3-C4-C5-C6 -136°; C4-C5-C6-C7 -94°; O1-C2-C12-F13 179°, 0.024
- 3: O1-C2-C3-C4 9°; C3-C4-C5-C6 160°; C4-C5-C6-C7 95°; O1-C2-C12-F13 177°, 0.026

O=C(/C=C/Cc1ccccc1)COC(F)(F)F

- 1: O1-C2-C3-C4 5°; C3-C4-C5-C6 3°; C4-C5-C6-C7 -90°; O1-C2-C12-O13 -164°; C2-C12-O13-C14 -173°, 0.000
- 2: O1-C2-C3-C4 5°; C3-C4-C5-C6 -117°; C4-C5-C6-C7 -112°; O1-C2-C12-O13 -167°; C2-C12-O13-C14 91°, 0.020
- 3: O1-C2-C3-C4 -3°; C3-C4-C5-C6 117°; C4-C5-C6-C7 -74°; O1-C2-C12-O13 179°; C2-C12-O13-C14 178°, 0.022
- 4: O1-C2-C3-C4 6°; C3-C4-C5-C6 -117°; C4-C5-C6-C7 -93°; O1-C2-C12-O13 -171°; C2-C12-O13-C14 -178°, 0.026
- 5: O1-C2-C3-C4 0°; C3-C4-C5-C6 1°; C4-C5-C6-C7 -90°; O1-C2-C12-O13 1°; C2-C12-O13-C14 175°, 0.039